## Geometry and vibrations of C#CC1C=CCC=C1, C8H8 (computed, isolated molecules, Å, at the energy minimum)

16
C#CC1C=CCC=C1 C8H8
C 0.07 -0.15 -3.24
C -0.22 0.17 -2.12
C -0.57 0.56 -0.74
C -1.16 -0.61 0.00
C -0.68 -1.06 1.16
C 0.51 -0.46 1.85
C 1.09 0.70 1.12
C 0.62 1.16 -0.04
H 0.33 -0.43 -4.23
H -1.35 1.34 -0.83
H -2.02 -1.09 -0.45
H -1.16 -1.90 1.64
H 0.23 -0.16 2.87
H 1.27 -1.23 1.99
H 1.95 1.18 1.56
H 1.09 2.00 -0.53

Vibrational wavenumbers, cm⁻¹: 60, 143, 202, 367, 369, 458, 526, 573, 577, 641, 654, 688, 735, 873, 899, 950, 971, 979, 996, 1008, 1042, 1091, 1181, 1223, 1229, 1300, 1336, 1381, 1413, 1444, 1476, 1692, 1738, 2169, 2996, 3013, 3035, 3162, 3162, 3184, 3186, 3465
Zero-point energy: 344 kJ/mol
Entropy at 298.15 K (vibrations below 60 cm^-1 counted as 60): 352.5 J/(mol K)
Rotational constants (GHz): 4.293, 1.582, 1.295